# Tautomeric equilibria, calculated (gas phase, 298.15 K, ±1.7 kJ/mol)

| tautomer A | tautomer B | ΔH (A to B) (kJ/mol) | ΔG (A to B) (kJ/mol) |
| --- | --- | --- | --- |
| N#CCC(O)=CB(O)O | N#CC=C(O)CB(O)O | -7 | -7 |
| N#CCC(=O)CB(O)O | N#CC=C(O)CB(O)O | 16 | 17 |